**Conformers of CC[C@@H]1C=C[C@H](C(F)(F)F)C=C1, calculated (gas phase, atoms numbered as in the SMILES, hydrogens last, from a machine-learned potential, ±0.1 kcal/mol)**

conformer	shape	relative energy (kcal/mol)
1	C1-C2-C3-C4 63°; C5-C6-C7-F8 177°	0.00
2	C1-C2-C3-C4 -174°; C5-C6-C7-F8 -62°	0.47